Tautomeric equilibria (computed, gas phase, 298.15 K, ±2 kJ/mol)

| tautomer A | tautomer B | ΔH (A to B) (kJ/mol) | ΔG (A to B) (kJ/mol) |
| --- | --- | --- | --- |
| CC(C)C=C(O)O | CC(C)CC(=O)O | -111 | -108 |
| C#CCS(=O)(=O)NCN=C(C)O | C#CCS(=O)(=O)NCNC(C)=O | -69 | -69 |
| C#CCS(=O)(=O)NCNC(=C)O | C#CCS(=O)(=O)NCNC(C)=O | -110 | -114 |
| C=C(O)Oc1csc(C=O)n1 | CC(=O)Oc1csc(C=O)n1 | -104 | -107 |
| C=C(O)NCC(O)(O)c1ccc(Cl)cc1 | CC(=O)NCC(O)(O)c1ccc(Cl)cc1 | -107 | -108 |
| CC(O)=NCC(O)(O)c1ccc(Cl)cc1 | CC(=O)NCC(O)(O)c1ccc(Cl)cc1 | -55 | -58 |